# Enthalpies of isomers, computed (gas phase, 298.15 K)

## C20H37NS (±0.3 kcal/mol)

isomer	ΔH relative to the lowest isomer listed (kcal/mol)
CC(C)(C)[C@H]1CC[C@@H]2CC[C@H](CSC3CCCCCC3)[C@H]2N1	0.0
CC(C)(C)[C@H]1CC[C@H]2CC[C@@H](CSC3CCCCCC3)[C@H]2N1	1.6
CC(C)(C)[C@H]1CC[C@@H]2CC[C@H](CSC3CCCCCC3)[C@@H]2N1	5.8
CC(C)(C)[C@H]1CC[C@H]2CC[C@H](CSC3CCCCCC3)[C@@H]2N1	8.2

## C8H9BrFN3O2S (±0.3 kcal/mol)

isomer	ΔH relative to the lowest isomer listed (kcal/mol)
COC(=O)N(/C=C/Br)Nc1sc(F)nc1C	0.0
COC(=O)N(/C=C\Br)Nc1sc(F)nc1C	2.3

## C5H6N2O2S (±0.5 kcal/mol)

isomer	ΔH relative to the lowest isomer listed (kcal/mol)
COC(=O)c1nsnc1C	0.0
COc1cnsc1C(N)=O	6.1
NNc1cscc1C(=O)O	11.9

## C6H9NO3 (±0.2 kcal/mol)

isomer	ΔH relative to the lowest isomer listed (kcal/mol)
CC(=O)OC/C=C/C(N)=O	0.0
CC(=O)OC/C=C\C(N)=O	1.1